**Conformers (calculated, gas phase, atoms numbered as in the SMILES, hydrogens last, ±0.4 kJ/mol)**

**NN[C@H]1CCS[C@@H]2S[C@H]3C[C@H](C(F)(F)F)C[C@@]213**

conformer,shape,ΔE (kJ/mol)
1,H18-N1-N2-C3 -99°; N1-N2-C3-C4 168°; C10-C11-C12-F13 63°,0.0
2,H18-N1-N2-C3 85°; N1-N2-C3-C4 171°; C10-C11-C12-F13 -177°,0.6
3,H18-N1-N2-C3 87°; N1-N2-C3-C4 73°; C10-C11-C12-F13 63°; N2 on C3 axial; S8 on C7 equatorial; C16 on C17 axial; C9 on C17 equatorial,2.2
4,H18-N1-N2-C3 31°; N1-N2-C3-C4 74°; C10-C11-C12-F13 -177°,3.2
5,H18-N1-N2-C3 -89°; N1-N2-C3-C4 76°; C10-C11-C12-F13 -177°; N2 on C3 axial; S8 on C7 equatorial; C16 on C17 axial; C9 on C17 equatorial,4.0

**C=C(C)CC(=S)CCO**

conformer,shape,ΔE (kJ/mol)
1,C1-C2-C4-C5 -109°; C2-C4-C5-S6 -111°; C4-C5-C7-C8 -111°; C5-C7-C8-O9 -75°; C7-C8-O9-H21 46°,0.0
2,C1-C2-C4-C5 -114°; C2-C4-C5-S6 -111°; C4-C5-C7-C8 93°; C5-C7-C8-O9 73°; C7-C8-O9-H21 -43°,1.4
3,C1-C2-C4-C5 -109°; C2-C4-C5-S6 -109°; C4-C5-C7-C8 -118°; C5-C7-C8-O9 60°; C7-C8-O9-H21 47°,2.2
4,C1-C2-C4-C5 -119°; C2-C4-C5-S6 -124°; C4-C5-C7-C8 58°; C5-C7-C8-O9 51°; C7-C8-O9-H21 52°,3.2
5,C1-C2-C4-C5 -13°; C2-C4-C5-S6 108°; C4-C5-C7-C8 -97°; C5-C7-C8-O9 -74°; C7-C8-O9-H21 41°,4.2